## Conformers, calculated (gas phase, atoms numbered as in the SMILES, hydrogens last, machine-learned potential, ±0.4 kJ/mol)

### CN(C)[C@H]1CCCC[C@]2(C(N)=O)CC[C@H]2C1

{"conformer": "1", "shape": "C1-N2-C4-C5 167°; C8-C9-C10-N11 -22°; C9-C10-N11-H32 0°", "relative_energy_kj_per_mol": 0.00}
{"conformer": "2", "shape": "C1-N2-C4-C5 -53°; C8-C9-C10-N11 -59°; C9-C10-N11-H32 -14°", "relative_energy_kj_per_mol": 0.58}
{"conformer": "3", "shape": "C1-N2-C4-C5 75°; C8-C9-C10-N11 -21°; C9-C10-N11-H32 0°", "relative_energy_kj_per_mol": 3.79}
{"conformer": "4", "shape": "C1-N2-C4-C5 -53°; C8-C9-C10-N11 -39°; C9-C10-N11-H32 -168°", "relative_energy_kj_per_mol": 3.92}
{"conformer": "5", "shape": "C1-N2-C4-C5 164°; C8-C9-C10-N11 -128°; C9-C10-N11-H32 -180°", "relative_energy_kj_per_mol": 4.56}

### CN(C)[C@H]1CCCC[C@@]2(C(N)=O)CC[C@@H]2C1

{"conformer": "1", "shape": "C1-N2-C4-C5 -77°; C8-C9-C10-N11 16°; C9-C10-N11-H32 175°", "relative_energy_kj_per_mol": 0.00}
{"conformer": "2", "shape": "C1-N2-C4-C5 -180°; C8-C9-C10-N11 82°; C9-C10-N11-H32 -168°", "relative_energy_kj_per_mol": 0.64}
{"conformer": "3", "shape": "C1-N2-C4-C5 66°; C8-C9-C10-N11 40°; C9-C10-N11-H32 175°", "relative_energy_kj_per_mol": 4.90}
{"conformer": "4", "shape": "C1-N2-C4-C5 161°; C8-C9-C10-N11 50°; C9-C10-N11-H32 10°", "relative_energy_kj_per_mol": 5.76}
{"conformer": "5", "shape": "C1-N2-C4-C5 -75°; C8-C9-C10-N11 -179°; C9-C10-N11-H32 -13°", "relative_energy_kj_per_mol": 6.23}

### CCO[C@H](C)C(=O)N1[C@H](C=O)[C@@H]([N+](=O)[O-])C[C@@H](C)[C@H]1NOC(C)=O

{"conformer": "1", "shape": "C1-C2-O3-C4 81°; C2-O3-C4-C5 -150°; O3-C4-C6-O7 -137°; C4-C6-N8-C9 -10°; N8-C9-C10-O11 -17°; hydrogen bond N20-H···O24 2.03 Å", "relative_energy_kj_per_mol": 0.00}
{"conformer": "2", "shape": "C1-C2-O3-C4 -68°; C2-O3-C4-C5 -65°; O3-C4-C6-O7 112°; C4-C6-N8-C9 -3°; N8-C9-C10-O11 -1°", "relative_energy_kj_per_mol": 3.97}
{"conformer": "3", "shape": "C1-C2-O3-C4 -180°; C2-O3-C4-C5 -177°; O3-C4-C6-O7 52°; C4-C6-N8-C9 9°; N8-C9-C10-O11 4°; hydrogen bond N20-H···O24 2.00 Å", "relative_energy_kj_per_mol": 8.84}
{"conformer": "4", "shape": "C1-C2-O3-C4 180°; C2-O3-C4-C5 -87°; O3-C4-C6-O7 29°; C4-C6-N8-C9 -14°; N8-C9-C10-O11 -157°", "relative_energy_kj_per_mol": 9.87}
{"conformer": "5", "shape": "C1-C2-O3-C4 -174°; C2-O3-C4-C5 -71°; O3-C4-C6-O7 -146°; C4-C6-N8-C9 -173°; N8-C9-C10-O11 -141°", "relative_energy_kj_per_mol": 15.78}

### O=C(Cc1ccc(F)cc1)C(=O)CC(F)(F)F

{"conformer": "1", "shape": "O1-C2-C3-C4 107°; C2-C3-C4-C5 98°; O1-C2-C11-O12 152°; C2-C11-C13-C14 -85°; C11-C13-C14-F15 -62°", "relative_energy_kj_per_mol": 0.00}
{"conformer": "2", "shape": "O1-C2-C3-C4 -101°; C2-C3-C4-C5 -99°; O1-C2-C11-O12 -168°; C2-C11-C13-C14 -179°; C11-C13-C14-F15 -180°", "relative_energy_kj_per_mol": 0.75}
{"conformer": "3", "shape": "O1-C2-C3-C4 -93°; C2-C3-C4-C5 -100°; O1-C2-C11-O12 177°; C2-C11-C13-C14 -95°; C11-C13-C14-F15 58°", "relative_energy_kj_per_mol": 3.35}
{"conformer": "4", "shape": "O1-C2-C3-C4 0°; C2-C3-C4-C5 -89°; O1-C2-C11-O12 180°; C2-C11-C13-C14 -180°; C11-C13-C14-F15 61°", "relative_energy_kj_per_mol": 6.20}

### COc1ccc2c(S(C)(=O)=O)c[nH]c2c1

{"conformer": "1", "shape": "C1-O2-C3-C4 -179°; C6-C7-S8-C9 -76°", "relative_energy_kj_per_mol": 0.00}
{"conformer": "2", "shape": "C1-O2-C3-C4 -1°; C6-C7-S8-C9 -78°", "relative_energy_kj_per_mol": 2.22}

### C=CN1CCC(F)CC1

{"conformer": "1", "shape": "C1-C2-N3-C4 7°", "relative_energy_kj_per_mol": 0.00}
{"conformer": "2", "shape": "C1-C2-N3-C4 -148°", "relative_energy_kj_per_mol": 1.95}
{"conformer": "3", "shape": "C1-C2-N3-C4 10°", "relative_energy_kj_per_mol": 20.73}
{"conformer": "4", "shape": "C1-C2-N3-C4 157°", "relative_energy_kj_per_mol": 21.95}
{"conformer": "5", "shape": "C1-C2-N3-C4 -146°", "relative_energy_kj_per_mol": 27.74}